## Computed reaction enthalpies from bond strengths (gas phase, 298.15 K, bond dissociation enthalpies in kJ/mol, machine-learned potential, ±2 kJ/mol)

C=CCN1CC1N + hydrogen, [H][H] -> propene, C=CC + NC1CN1; broken C-N in C=CCN1CC1N 276.7, H-H in hydrogen, [H][H] 435.4; formed C-H in propene, C=CC 365.6, N-H in NC1CN1 398.9; ΔH 712.1 - 764.5 = -52.4 kJ/mol

O=C(O)C1COCO1 + chloromethane, CCl -> methane, C + O=C(O)C1OCOC1Cl; broken H-C in O=C(O)C1COCO1 403.8, C-Cl in chloromethane, CCl 349.7; formed H-C in methane, C 438.0, C-Cl in O=C(O)C1OCOC1Cl 345.6; ΔH 753.5 - 783.6 = -30.1 kJ/mol